# Reaction thermochemistry, computed (isolated molecules, 298.15 K, machine-learned potential, ±2 kJ/mol)

reaction: heat of reaction (kJ/mol), ΔG (kJ/mol)
- CCCCC(C)=O + O = CCCCC(C)(O)O: -20.0, 30.0
- CCCCC(C)=O + CN = CCCCC(C)=NC + O: 3.1, 9.2
- CCCCC(C)=O + C#N = CCCCC(C)(O)C#N: -44.2, 3.7
- CCCCC(C)=O + ClCl = CCCC(Cl)C(C)=O + Cl: -118.9, -115.9
- CCCCC(C)=O + NO = CCCCC(C)=NO + O: -43.8, -37.6
- CCCCC(C)=O + ClCl = CC(=O)CCC(C)Cl + Cl: -138.9, -134.9
- CCCCC(C)=O + C = CC + CCCC(C)=O: 11.6, 8.5
- CCCCC(C)=O + CO = CCCCC(C)(O)OC: -34.6, 22.6
- CCCCCC(=O)O + C = CCC(=O)O + CCCC: 10.7, 4.2
- CCCCCC(=O)O + ClCl = CCC(Cl)CCC(=O)O + Cl: -134.9, -128.7
- CCCCCC(=O)O + CN = CCCCCC(=O)NC + O: -25.6, -22.4
- CCCCCC(=O)O + ClCl = CCCCC(Cl)C(=O)O + Cl: -108.2, -105.2
- CCCCCC(=O)O + CO = CCCCCC(=O)OC + O: -19.8, -14.4
- CCCCCC(=O)O = CCCCC + O=C=O: -26.8, -67.9
- CCCCCCl + C = CCCC + CCCl: 11.6, 5.7
- CCCCCCl + O = CCCCCO + Cl: 28.7, 30.7
- CCCCCCl = C=CCCC + Cl: 62.2, 18.4
- CCCCCCl + ClCl = ClCCCCCCl + Cl: -119.5, -117.6
- CCCCCCl + ClCl = CCC(Cl)CCCl + Cl: -135.5, -131.1
- CCCCCN + C = CCCC + CCN: 10.7, 5.2
- CCCCCN + ClCl = CCCC(Cl)CN + Cl: -138.2, -134.5
- CCCCCN + ClCl = CCCCC(N)Cl + Cl: -154.2, -151.3
- CCCCCl = C=CCC + Cl: 62.5, 18.7
- CCCCCl + C = CC + CCCCl: 11.0, 8.1
- CCCCCl + ClCl = ClCCCCCl + Cl: -122.0, -116.3
- CCCCCl + ClCl = CCCC(Cl)Cl + Cl: -115.4, -113.1
- CCCCCl + O = CCCCO + Cl: 28.2, 29.9
- CCCCCl + C = CCC + CCCl: 11.6, 5.7
- CCCCF + ClCl = CCCC(F)Cl + Cl: -132.6, -130.1
- CCCCF + ClCl = CC(Cl)CCF + Cl: -134.0, -130.7
- CCCCF + C = CC + CCCF: 10.8, 7.9
- CCCCOC + C = CC + CCCOC: 11.0, 8.1
- CCCCOC + ClCl = CCC(Cl)COC + Cl: -131.5, -128.9
- CCCCOC + C = CCC + CCOC: 10.6, 4.8
- CCCCOC + ClCl = COCCCCCl + Cl: -122.8, -118.7
- CCCCS(C)=O + C = CCCC + CS(C)=O: 14.7, 9.2
- CCCCS(C)=O + ClCl = CCC(Cl)CS(C)=O + Cl: -128.4, -124.2
- CCCCS(C)=O + ClCl = CCCCS(=O)CCl + Cl: -103.4, -98.9